Calculated interaction energies (isolated molecules, molecules kept rigid in the shapes that they have in contact, zero with the same shapes far apart, from a machine-learned potential, ±0.004 eV):

N#CCC[P@@H]O and OC=O, N···H:

| distance (Å) | energy (eV) |
| --- | --- |
| 1.54 | -0.180 |
| 1.74 | -0.388 |
| 1.94 | -0.434 |
| 2.14 | -0.410 |
| 2.34 | -0.361 |
| 2.64 | -0.282 |
| 2.94 | -0.216 |
| 3.44 | -0.138 |
| 3.94 | -0.091 |
| 4.94 | -0.045 |
| 5.94 | -0.024 |
| 7.94 | -0.010 |

O=C1NC[C@@H]1O and F, O···H:

| distance (Å) | energy (eV) |
| --- | --- |
| 1.22 | -0.151 |
| 1.42 | -0.597 |
| 1.62 | -0.689 |
| 1.82 | -0.642 |
| 2.02 | -0.548 |
| 2.32 | -0.397 |
| 2.62 | -0.271 |
| 3.12 | -0.129 |
| 3.62 | -0.056 |
| 4.62 | -0.007 |
| 5.62 | 0.000 |
| 7.62 | -0.001 |